## Electron affinities of radicals, calculated (isolated molecules, 298.15 K, from a machine-learned potential, ±0.6 kcal/mol)

radical                        anion                           electron affinity (kcal/mol)
CN(C)CO[CH]C=O                 CN(C)CO[CH-]C=O                 33.7
C#CCC(=O)N(C)[CH]C#N           C#CCC(=O)N(C)[CH-]C#N           43.9
O=C([CH]Br)Nc1cccc(C2CC2)c1    O=C([CH-]Br)Nc1cccc(C2CC2)c1    50.0
C#C[CH]C(=O)N(C)CC#N           C#C[CH-]C(=O)N(C)CC#N           53.5
[O]Cc1cccc(S(=O)(=O)NCC=O)c1   O=CCNS(=O)(=O)c1cccc(C[O-])c1   60.9
O=C[CH]NS(=O)(=O)c1cccc(CO)c1  O=C[CH-]NS(=O)(=O)c1cccc(CO)c1  65.1
O=C(CBr)[N]c1cccc(C2CC2)c1     O=C(CBr)[N-]c1cccc(C2CC2)c1     68.4
[C]#CCC(=O)N(C)CC#N            [C-]#CCC(=O)N(C)CC#N            83.7
O=CC[N]S(=O)(=O)c1cccc(CO)c1   O=CC[N-]S(=O)(=O)c1cccc(CO)c1   84.3